## Computed conformers (isolated molecules, atoms numbered as in the SMILES, hydrogens last, ±0.4 kJ/mol)

### CC(C)[C@@H]1CCC(=O)[C@@H](c2ccccc2)C1

conformer	shape	energy above the lowest (kJ/mol)
1	C1-C2-C4-C5 68°; C7-C9-C10-C11 -45°	0.0
2	C1-C2-C4-C5 -175°; C7-C9-C10-C11 -47°	0.1
3	C1-C2-C4-C5 -66°; C7-C9-C10-C11 136°	0.8
4	C1-C2-C4-C5 178°; C7-C9-C10-C11 -126°	3.7

### CC(C)[C@@H]1CCC(=O)[C@H](c2ccccc2)C1

conformer	shape	energy above the lowest (kJ/mol)
1	C1-C2-C4-C5 68°; C7-C9-C10-C11 -56°	0.0
2	C1-C2-C4-C5 -179°; C7-C9-C10-C11 -56°	0.0
3	C1-C2-C4-C5 54°; C7-C9-C10-C11 123°	0.1
4	C1-C2-C4-C5 -167°; C7-C9-C10-C11 68°	3.6
5	C1-C2-C4-C5 58°; C7-C9-C10-C11 -52°	14.8

### C[C@@H]1C[C@@H](C=O)CCC1=O

conformer	shape	energy above the lowest (kJ/mol)
1	C3-C4-C5-O6 131°	0.0
2	C3-C4-C5-O6 -2°	8.3
3	C3-C4-C5-O6 -119°	9.7
4	C3-C4-C5-O6 -110°	12.8
5	C3-C4-C5-O6 2°	18.6

### C[C@@H]1C[C@@H](CN)CCC1=O

conformer	shape	energy above the lowest (kJ/mol)
1	C3-C4-C5-N6 -176°; C4-C5-N6-H20 -176°	0.0
2	C3-C4-C5-N6 -58°; C4-C5-N6-H20 176°	0.1
3	C3-C4-C5-N6 -65°; C4-C5-N6-H20 174°	8.9
4	C3-C4-C5-N6 67°; C4-C5-N6-H20 -163°	10.5
5	C3-C4-C5-N6 -178°; C4-C5-N6-H20 172°	10.8

### C[C@@H]1C[C@@H](CO)CCC1=O

conformer	shape	energy above the lowest (kJ/mol)
1	C3-C4-C5-O6 -176°; C4-C5-O6-H20 -179°	0.0
2	C3-C4-C5-O6 -62°; C4-C5-O6-H20 180°	0.3
3	C3-C4-C5-O6 -61°; C4-C5-O6-H20 -67°	1.7
4	C3-C4-C5-O6 58°; C4-C5-O6-H20 180°	6.5
5	C3-C4-C5-O6 -65°; C4-C5-O6-H20 179°	7.4

### C[C@@H]1C[C@H](CO)CCC1=O

conformer	shape	energy above the lowest (kJ/mol)
1	C3-C4-C5-O6 176°; C4-C5-O6-H20 180°	0.0
2	C3-C4-C5-O6 62°; C4-C5-O6-H20 -179°	0.1
3	C3-C4-C5-O6 178°; C4-C5-O6-H20 -68°	1.4
4	C3-C4-C5-O6 63°; C4-C5-O6-H20 -72°	1.7
5	C3-C4-C5-O6 -67°; C4-C5-O6-H20 -180°	14.1